Molecules relaxed and distorted, computed positions (nm). Atoms in the order of the SMILES, hydrogens last

## O=C(OCCF)OCc1ccc(F)cc1

38.3 kJ/mol higher:
O1: at (0.0556, 0.1633, 0.0985)
C2: at (-0.0291, 0.0959, 0.1513)
O3: at (-0.1526, 0.1357, 0.1817)
C4: at (-0.1822, 0.2708, 0.1446)
C5: at (-0.2151, 0.2829, -0.0017)
F6: at (-0.3339, 0.2176, -0.0289)
O7: at (-0.0158, -0.0304, 0.1906)
C8: at (0.1104, -0.0913, 0.1551)
C9: at (0.1102, -0.1391, 0.0131)
C10: at (0.0440, -0.2572, -0.0205)
C11: at (0.0412, -0.3025, -0.1517)
C12: at (0.1061, -0.2276, -0.2483)
F13: at (0.1046, -0.2709, -0.3753)
C14: at (0.1678, -0.1156, -0.2109)
C15: at (0.1740, -0.0661, -0.0869)
H16: at (-0.0977, 0.3351, 0.1684)
H17: at (-0.2683, 0.2980, 0.2048)
H18: at (-0.1369, 0.2389, -0.0632)
H19: at (-0.2274, 0.3880, -0.0276)
H20: at (0.1193, -0.1745, 0.2245)
H21: at (0.1904, -0.0199, 0.1726)
H22: at (-0.0061, -0.3144, 0.0566)
H23: at (-0.0093, -0.3937, -0.1795)
H24: at (0.2219, -0.0550, -0.2976)
H25: at (0.2238, 0.0264, -0.0615)

Relaxed:
O1: at (0.0556, 0.1633, 0.0985)
C2: at (-0.0291, 0.0959, 0.1513)
O3: at (-0.1526, 0.1357, 0.1817)
C4: at (-0.1822, 0.2708, 0.1446)
C5: at (-0.2151, 0.2829, -0.0017)
F6: at (-0.3339, 0.2176, -0.0289)
O7: at (-0.0158, -0.0304, 0.1906)
C8: at (0.1104, -0.0913, 0.1551)
C9: at (0.1102, -0.1391, 0.0131)
C10: at (0.0440, -0.2572, -0.0205)
C11: at (0.0412, -0.3025, -0.1517)
C12: at (0.1061, -0.2276, -0.2483)
F13: at (0.1046, -0.2709, -0.3753)
C14: at (0.1727, -0.1101, -0.2188)
C15: at (0.1740, -0.0661, -0.0869)
H16: at (-0.0977, 0.3351, 0.1684)
H17: at (-0.2683, 0.2980, 0.2048)
H18: at (-0.1369, 0.2389, -0.0632)
H19: at (-0.2274, 0.3880, -0.0276)
H20: at (0.1193, -0.1745, 0.2245)
H21: at (0.1904, -0.0199, 0.1726)
H22: at (-0.0061, -0.3144, 0.0566)
H23: at (-0.0093, -0.3937, -0.1795)
H24: at (0.2219, -0.0550, -0.2976)
H25: at (0.2238, 0.0264, -0.0615)

## C#CCN(C)/C=C\c1ccc(OC)cc1

Relaxed:
C1: at (0.3764, -0.1192, 0.2185)
C2: at (0.2683, -0.0663, 0.2118)
C3: at (0.1388, 0.0030, 0.2034)
N4: at (0.1497, 0.1416, 0.1586)
C5: at (0.2276, 0.2233, 0.2503)
C6: at (0.1892, 0.1572, 0.0243)
C7: at (0.1253, 0.1112, -0.0847)
C8: at (-0.0040, 0.0431, -0.0944)
C9: at (-0.0318, -0.0351, -0.2065)
C10: at (-0.1542, -0.0997, -0.2230)
C11: at (-0.2526, -0.0851, -0.1258)
O12: at (-0.3754, -0.1434, -0.1309)
C13: at (-0.4029, -0.2244, -0.2434)
C14: at (-0.2277, -0.0053, -0.0140)
C15: at (-0.1055, 0.0574, 0.0015)
H16: at (0.4709, -0.1673, 0.2240)
H17: at (0.0733, -0.0514, 0.1357)
H18: at (0.0915, 0.0027, 0.3016)
H19: at (0.1859, 0.2144, 0.3503)
H20: at (0.3331, 0.1934, 0.2537)
H21: at (0.2212, 0.3274, 0.2196)
H22: at (0.2817, 0.2121, 0.0096)
H23: at (0.1767, 0.1276, -0.1786)
H24: at (0.0439, -0.0462, -0.2831)
H25: at (-0.1707, -0.1598, -0.3110)
H26: at (-0.3981, -0.1667, -0.3359)
H27: at (-0.5036, -0.2620, -0.2294)
H28: at (-0.3333, -0.3083, -0.2496)
H29: at (-0.3061, 0.0063, 0.0596)
H30: at (-0.0878, 0.1196, 0.0881)

933.3 kJ/mol higher:
C1: at (0.3644, -0.1320, 0.2168)
C2: at (0.2752, -0.0696, 0.2012)
C3: at (0.1408, 0.0109, 0.2125)
N4: at (0.1453, 0.1605, 0.1578)
C5: at (0.2358, 0.2272, 0.2589)
C6: at (0.1755, 0.1664, 0.0348)
C7: at (0.1209, 0.1186, -0.0821)
C8: at (-0.0090, 0.0313, -0.0917)
C9: at (-0.0280, -0.0325, -0.2036)
C10: at (-0.1463, -0.0876, -0.2182)
C11: at (-0.2489, -0.0880, -0.1133)
O12: at (-0.3887, -0.1526, -0.1208)
C13: at (-0.4210, -0.2169, -0.2404)
C14: at (-0.2303, 0.0070, -0.0042)
C15: at (-0.1161, 0.0712, -0.0149)
H16: at (0.4736, -0.1630, 0.2128)
H17: at (0.0591, -0.0602, 0.1276)
H18: at (0.1026, 0.0013, 0.3005)
H19: at (0.2001, 0.2209, 0.3477)
H20: at (0.3240, 0.2085, 0.2593)
H21: at (0.2188, 0.3556, 0.2153)
H22: at (0.2665, 0.2242, 0.0045)
H23: at (0.1621, 0.1146, -0.1851)
H24: at (0.0513, -0.0481, -0.2699)
H25: at (-0.1775, -0.1641, -0.3131)
H26: at (-0.4182, -0.1786, -0.3319)
H27: at (-0.5140, -0.2642, -0.2253)
H28: at (-0.3281, -0.2882, -0.2544)
H29: at (-0.3104, 0.0169, 0.0513)
H30: at (-0.0784, 0.1156, 0.0951)

## COC(=O)[C@H](N)Cc1ccc(Cl)cc1

377.0 kJ/mol higher:
C1: at (0.2791, -0.1954, -0.0771)
O2: at (0.2416, -0.0692, -0.0439)
C3: at (0.1816, -0.0353, 0.0760)
O4: at (0.1470, -0.1291, 0.1543)
C5: at (0.1400, 0.1100, 0.0850)
N6: at (0.0833, 0.1572, 0.2117)
C7: at (0.0544, 0.1465, -0.0374)
C8: at (-0.0845, 0.0811, -0.0431)
C9: at (-0.1816, 0.1244, 0.0236)
C10: at (-0.3074, 0.0624, 0.0191)
C11: at (-0.3112, -0.0754, -0.0435)
Cl12: at (-0.4526, -0.1490, -0.0393)
C13: at (-0.2069, -0.1069, -0.1242)
C14: at (-0.0890, -0.0386, -0.1156)
H15: at (0.3325, -0.1992, -0.1593)
H16: at (0.3479, -0.2294, 0.0008)
H17: at (0.1838, -0.2509, -0.0544)
H18: at (0.2383, 0.1761, 0.0713)
H19: at (0.1274, 0.1162, 0.2810)
H20: at (-0.0057, 0.0852, 0.2098)
H21: at (0.1161, 0.1494, -0.1256)
H22: at (0.0288, 0.2680, -0.0226)
H23: at (-0.1705, 0.2201, 0.0715)
H24: at (-0.3911, 0.0915, 0.0841)
H25: at (-0.2149, -0.2004, -0.1676)
H26: at (-0.0047, -0.0817, -0.1723)

Relaxed:
C1: at (0.2792, -0.1976, -0.0651)
O2: at (0.2414, -0.0604, -0.0483)
C3: at (0.1765, -0.0345, 0.0664)
O4: at (0.1526, -0.1180, 0.1496)
C5: at (0.1385, 0.1128, 0.0770)
N6: at (0.0737, 0.1455, 0.2023)
C7: at (0.0501, 0.1546, -0.0417)
C8: at (-0.0799, 0.0792, -0.0465)
C9: at (-0.1921, 0.1258, 0.0222)
C10: at (-0.3115, 0.0546, 0.0219)
C11: at (-0.3186, -0.0649, -0.0484)
Cl12: at (-0.4670, -0.1542, -0.0501)
C13: at (-0.2088, -0.1134, -0.1182)
C14: at (-0.0903, -0.0410, -0.1167)
H15: at (0.3265, -0.2032, -0.1625)
H16: at (0.3485, -0.2274, 0.0132)
H17: at (0.1914, -0.2615, -0.0609)
H18: at (0.2314, 0.1695, 0.0700)
H19: at (0.1350, 0.1217, 0.2793)
H20: at (-0.0078, 0.0864, 0.2139)
H21: at (0.1057, 0.1388, -0.1340)
H22: at (0.0309, 0.2613, -0.0309)
H23: at (-0.1860, 0.2191, 0.0768)
H24: at (-0.3981, 0.0910, 0.0749)
H25: at (-0.2167, -0.2061, -0.1730)
H26: at (-0.0048, -0.0781, -0.1715)